## Acidities, computed (gas phase, 298.15 K, from a machine-learned potential, ±0.02 eV)

### CNc1c[nH]c(CCl)n1

ion formed: atom; deprotonation enthalpy (eV)
CNc1c[n-]c(CCl)n1: N; 14.902
C[N-]c1c[nH]c(CCl)n1: N; 16.116

### CNc1c[nH]cn1

CNc1c[n-]cn1: N; 15.246
C[N-]c1c[nH]cn1: N; 16.341